**Calculated conformers (isolated molecules, atoms numbered as in the SMILES, hydrogens last, from a machine-learned potential, ±0.004 eV)**

**CN(C)C/C(=N\O)[S@](C)=O**

| conformer | shape | relative energy (eV) |
| --- | --- | --- |
| 1 | C1-N2-C4-C5 166°; N2-C4-C5-N6 104°; C5-N6-O7-H19 177°; C4-C5-S8-C9 85° | 0.000 |
| 2 | C1-N2-C4-C5 68°; N2-C4-C5-N6 45°; C5-N6-O7-H19 -18°; C4-C5-S8-C9 168°; hydrogen bond O7-H···N2 1.80 Å | 0.000 |
| 3 | C1-N2-C4-C5 -69°; N2-C4-C5-N6 -41°; C5-N6-O7-H19 16°; C4-C5-S8-C9 133°; hydrogen bond O7-H···N2 1.79 Å | 0.016 |
| 4 | C1-N2-C4-C5 76°; N2-C4-C5-N6 -115°; C5-N6-O7-H19 -179°; C4-C5-S8-C9 154° | 0.055 |
| 5 | C1-N2-C4-C5 62°; N2-C4-C5-N6 -94°; C5-N6-O7-H19 -178°; C4-C5-S8-C9 139° | 0.092 |

**CN(C)[C@H]1C[C@@H](F)OC1=O**

| conformer | shape | relative energy (eV) |
| --- | --- | --- |
| 1 | C1-N2-C4-C5 -72° | 0.000 |
| 2 | C1-N2-C4-C5 175° | 0.032 |
| 3 | C1-N2-C4-C5 68° | 0.053 |